Relaxed molecules, calculated positions (pm). Atoms in the order of the SMILES, hydrogens last

CC(=O)Oc1ccc(C=[N+]=[N-])cc1

Positions:
C1 120.6 -115.9 -386.1
C2 124.8 -65.6 -245.2
O3 220.8 -22.5 -188.0
O4 1.1 -75.5 -188.6
C5 -12.6 -33.0 -56.8
C6 -97.0 73.7 -31.5
C7 -119.0 114.4 99.4
C8 -56.2 48.7 205.6
C9 -76.1 87.9 344.2
N10 -154.0 188.0 373.1
N11 -223.0 276.2 393.7
C12 28.8 -58.8 177.4
C13 50.7 -99.9 46.9
H14 91.6 -220.7 -386.4
H15 46.0 -60.8 -442.6
H16 218.5 -104.2 -431.3
H17 -145.1 124.0 -114.1
H18 -185.3 197.8 118.4
H19 -29.5 38.9 427.9
H20 78.3 -110.5 258.5
H21 116.9 -182.5 25.4

N#C[C@@H]1C(=O)N[C@@H]1C(=O)O

Positions:
N1 -23.5 -209.2 193.4
C2 34.2 -135.2 125.9
C3 103.5 -41.2 39.9
C4 115.5 104.6 94.6
O5 161.9 154.0 192.6
N6 52.6 153.7 -16.6
C7 20.2 24.8 -74.9
C8 -127.2 -8.3 -74.0
O9 -212.7 62.8 -29.1
O10 -148.6 -127.5 -131.1
H11 198.6 -81.9 6.7
H12 7.1 242.6 -29.9
H13 61.3 7.6 -174.2
H14 -243.0 -146.8 -123.1

CC#CNC(=O)Nc1ccc(C#N)cc1

Positions:
C1 -449.1 -64.7 160.6
C2 -346.5 -128.2 78.2
C3 -263.7 -183.3 10.0
N4 -167.3 -240.3 -65.2
C5 -41.5 -186.2 -89.7
O6 38.5 -245.0 -159.0
N7 -22.2 -65.5 -28.5
C8 92.4 14.4 -32.5
C9 88.0 134.4 39.3
C10 196.9 219.5 40.7
C11 312.4 185.6 -29.9
C12 425.5 273.5 -29.1
N13 516.7 345.0 -28.2
C14 316.7 65.9 -101.3
C15 207.8 -20.0 -103.2
H16 -479.3 31.2 118.9
H17 -537.2 -128.5 165.1
H18 -413.7 -48.9 262.2
H19 -183.4 -328.9 -109.8
H20 -99.6 -30.5 25.7
H21 -1.4 160.9 94.1
H22 192.9 312.1 96.2
H23 406.2 39.7 -156.0
H24 211.2 -112.3 -158.4